Conformers (computed, isolated molecules, atoms numbered as in the SMILES, hydrogens last, machine-learned potential, ±0.4 kJ/mol)

**C=C[C@@]1(P(C)C)S[C@@](F)([C@](C)(C=O)Cc2ccncc2)[C@H]1NC**

| conformer | shape | energy above the lowest (kJ/mol) |
| --- | --- | --- |
| 1 | C1-C2-C3-P4 -126°; C2-C3-P4-C5 174°; S7-C8-C10-C11 -175°; C8-C10-C12-O13 156°; C8-C10-C14-C15 -62° | 0.0 |
| 2 | C1-C2-C3-P4 -124°; C2-C3-P4-C5 57°; S7-C8-C10-C11 -175°; C8-C10-C12-O13 -67°; C8-C10-C14-C15 -174° | 4.1 |
| 3 | C1-C2-C3-P4 -116°; C2-C3-P4-C5 -69°; S7-C8-C10-C11 -176°; C8-C10-C12-O13 148°; C8-C10-C14-C15 -171° | 7.5 |
| 4 | C1-C2-C3-P4 -113°; C2-C3-P4-C5 61°; S7-C8-C10-C11 174°; C8-C10-C12-O13 7°; C8-C10-C14-C15 57°; hydrogen bond N22-H···O13 2.16 Å | 7.9 |
| 5 | C1-C2-C3-P4 66°; C2-C3-P4-C5 168°; S7-C8-C10-C11 -56°; C8-C10-C12-O13 -77°; C8-C10-C14-C15 179°; hydrogen bond N22-H···O13 1.99 Å | 11.7 |

**C=C[C@@]1(P(C)C)S[C@@H](F)C[C@@H]1/N=C/[C@@H]1SCC[C@@H]2COCO[C@H]21**

| conformer | shape | energy above the lowest (kJ/mol) |
| --- | --- | --- |
| 1 | C1-C2-C3-P4 -115°; C2-C3-P4-C5 78°; C10-C11-N12-C13 131°; N12-C13-C14-S15 47°; C13 on C14 equatorial; C19 on C18 equatorial; O22 on C23 equatorial; C17 on C18 equatorial; C14 on C23 equatorial | 0.0 |
| 2 | C1-C2-C3-P4 -116°; C2-C3-P4-C5 78°; C10-C11-N12-C13 136°; N12-C13-C14-S15 26°; C13 on C14 equatorial; C19 on C18 equatorial; O22 on C23 equatorial; C17 on C18 equatorial; C14 on C23 equatorial | 0.2 |
| 3 | C1-C2-C3-P4 41°; C2-C3-P4-C5 74°; C10-C11-N12-C13 126°; N12-C13-C14-S15 69°; C13 on C14 equatorial; C19 on C18 equatorial; O22 on C23 equatorial; C17 on C18 equatorial; C14 on C23 equatorial | 3.5 |
| 4 | C1-C2-C3-P4 107°; C2-C3-P4-C5 -45°; C10-C11-N12-C13 109°; N12-C13-C14-S15 -100°; C13 on C14 equatorial; C19 on C18 equatorial; O22 on C23 equatorial; C17 on C18 equatorial; C14 on C23 equatorial | 4.4 |

**C=C[C@@]1(P(C)C)S[C@@H](F)C[C@@H]1/N=C\[C@@H]1SCC[C@@H]2COCO[C@@H]21**

| conformer | shape | energy above the lowest (kJ/mol) |
| --- | --- | --- |
| 1 | C1-C2-C3-P4 104°; C2-C3-P4-C5 -43°; C10-C11-N12-C13 85°; N12-C13-C14-S15 -125°; C13 on C14 equatorial; C19 on C18 equatorial; O22 on C23 axial; C17 on C18 axial; C14 on C23 equatorial | 0.0 |
| 2 | C1-C2-C3-P4 -129°; C2-C3-P4-C5 56°; C10-C11-N12-C13 133°; N12-C13-C14-S15 -87° | 19.1 |
| 3 | C1-C2-C3-P4 69°; C2-C3-P4-C5 160°; C10-C11-N12-C13 125°; N12-C13-C14-S15 -134° | 24.6 |
| 4 | C1-C2-C3-P4 -129°; C2-C3-P4-C5 159°; C10-C11-N12-C13 129°; N12-C13-C14-S15 -70° | 38.4 |

**C=C[C@@]1(P(C)C)S[C@@H](F)C[C@@H]1/N=C\[C@@H]1SCC[C@@H]2COCO[C@H]21**

| conformer | shape | energy above the lowest (kJ/mol) |
| --- | --- | --- |
| 1 | C1-C2-C3-P4 -110°; C2-C3-P4-C5 -46°; C10-C11-N12-C13 117°; N12-C13-C14-S15 -89°; C13 on C14 equatorial; C19 on C18 equatorial; O22 on C23 equatorial; C17 on C18 equatorial; C14 on C23 equatorial | 0.0 |
| 2 | C1-C2-C3-P4 79°; C2-C3-P4-C5 155°; C10-C11-N12-C13 134°; N12-C13-C14-S15 -81°; C13 on C14 equatorial; C19 on C18 equatorial; O22 on C23 equatorial; C17 on C18 equatorial; C14 on C23 equatorial | 0.3 |
| 3 | C1-C2-C3-P4 99°; C2-C3-P4-C5 42°; C10-C11-N12-C13 114°; N12-C13-C14-S15 -87°; C13 on C14 equatorial; C19 on C18 equatorial; O22 on C23 equatorial; C17 on C18 equatorial; C14 on C23 equatorial | 3.2 |
| 4 | C1-C2-C3-P4 -127°; C2-C3-P4-C5 63°; C10-C11-N12-C13 105°; N12-C13-C14-S15 66°; C13 on C14 equatorial; C19 on C18 equatorial; O22 on C23 equatorial; C17 on C18 equatorial; C14 on C23 equatorial | 5.2 |
| 5 | C1-C2-C3-P4 93°; C2-C3-P4-C5 -51°; C10-C11-N12-C13 99°; N12-C13-C14-S15 66°; C13 on C14 equatorial; C19 on C18 equatorial; O22 on C23 equatorial; C17 on C18 equatorial; C14 on C23 equatorial | 14.9 |

**C=C[C@@]1(P(C)C)S[C@@H](F)C[C@H]1/N=C/[C@H]1SCC[C@H]2COCO[C@@H]21**

| conformer | shape | energy above the lowest (kJ/mol) |
| --- | --- | --- |
| 1 | C1-C2-C3-P4 -117°; C2-C3-P4-C5 -178°; C10-C11-N12-C13 -106°; N12-C13-C14-S15 -98° | 0.0 |
| 2 | C1-C2-C3-P4 -104°; C2-C3-P4-C5 -31°; C10-C11-N12-C13 -119°; N12-C13-C14-S15 103° | 9.4 |
| 3 | C1-C2-C3-P4 -120°; C2-C3-P4-C5 178°; C10-C11-N12-C13 -135°; N12-C13-C14-S15 -98° | 14.2 |
| 4 | C1-C2-C3-P4 89°; C2-C3-P4-C5 -52°; C10-C11-N12-C13 -109°; N12-C13-C14-S15 109° | 23.2 |
| 5 | C1-C2-C3-P4 93°; C2-C3-P4-C5 49°; C10-C11-N12-C13 -100°; N12-C13-C14-S15 -100° | 26.8 |

**C=CC1(S(=O)(=O)Nc2n[nH]cc2COC)CCCCC1**

| conformer | shape | energy above the lowest (kJ/mol) |
| --- | --- | --- |
| 1 | C1-C2-C3-S4 90°; C2-C3-S4-O5 168°; C3-S4-N7-C8 110°; S4-N7-C8-N9 -60°; C11-C12-C13-O14 152°; C2 on C3 axial; S4 on C3 equatorial; hydrogen bond N7-H···O14 2.19 Å | 0.0 |
| 2 | C1-C2-C3-S4 123°; C2-C3-S4-O5 173°; C3-S4-N7-C8 58°; S4-N7-C8-N9 -114°; C11-C12-C13-O14 -28°; C2 on C3 equatorial; S4 on C3 axial | 0.4 |
| 3 | C1-C2-C3-S4 -106°; C2-C3-S4-O5 -53°; C3-S4-N7-C8 151°; S4-N7-C8-N9 109°; C11-C12-C13-O14 33°; C2 on C3 axial; S4 on C3 equatorial | 0.9 |
| 4 | C1-C2-C3-S4 82°; C2-C3-S4-O5 161°; C3-S4-N7-C8 140°; S4-N7-C8-N9 108°; C11-C12-C13-O14 111°; C2 on C3 axial; S4 on C3 equatorial | 1.1 |
| 5 | C1-C2-C3-S4 92°; C2-C3-S4-O5 -59°; C3-S4-N7-C8 102°; S4-N7-C8-N9 -35°; C11-C12-C13-O14 143°; C2 on C3 axial; S4 on C3 equatorial; hydrogen bond N7-H···O14 2.10 Å | 8.2 |